Bonds broken and formed, calculated (isolated molecules, 298.15 K, bond dissociation enthalpies in kJ/mol, ±1.8 kJ/mol)

CBC(C)=O + ClCl -> CC(=O)BCCl + Cl; broken C-H in CBC(C)=O 395.5, Cl-Cl in ClCl 242.0; formed C-Cl in CC(=O)BCCl 315.6, H-Cl in Cl 431.1; ΔH 637.5 - 746.7 = -109.2 kJ/mol